# Enthalpies of isomers (calculated, gas phase, 298.15 K)

## C7H12BNO4 (±0.6 kcal/mol)

isomer,enthalpy above the lowest of these (kcal/mol)
C=C[C@H](N/C=C\B(O)O)C(=O)OC,5.4
C=C[C@H](OC/C=C\C(N)=O)B(O)O,9.3
C=CO[C@H](/C=C\NC(C)=O)B(O)O,6.7
C=C[C@H](N/C=C/CC(=O)O)B(O)O,0.0
C=C(CO/C=C\B(O)O)NC(C)=O,0.9
C=C(CO/C=C\NC(C)=O)B(O)O,4.8

## C14H27N7O (±0.9 kcal/mol)

isomer,enthalpy above the lowest of these (kcal/mol)
CC(C)(C)[C@]1(CNc2nnon2)CN[C@H]2CN[C@H](CN)[C@H]2C1,20.4
CNCO[C@H]1CC[C@]2(Cc3nn[nH]n3)CCC(NC)(NC)[C@H]12,0.0

## C5H3BrClN (±0.4 kcal/mol)

isomer,enthalpy above the lowest of these (kcal/mol)
Clc1cccc(Br)n1,0.0
Clc1ccc(Br)nc1,2.1
Clc1cnccc1Br,4.3
Clc1cncc(Br)c1,3.6
Clc1ccncc1Br,4.1
Clc1cccnc1Br,3.4

## C4H12N2O (±0.3 kcal/mol)

isomer,enthalpy above the lowest of these (kcal/mol)
CN(C)C[C@H](N)O,19.4
C[N+](C)([O-])CCN,68.9
CO[C@H](N)CCN,21.6
COCCC(N)N,23.6
CN(C)[C@](C)(N)O,13.5
NCC[C@H](N)CO,15.3
COC[C@H](N)CN,25.9
CCCC(N)(N)O,0.0
NCC[C@H](O)CN,13.2
CN(C)[C@H](O)CN,22.1
CC[C@](N)(O)CN,4.9
NC[C@H](N)CCO,14.9

## C7H11FO2 (±0.2 kcal/mol)

isomer,enthalpy above the lowest of these (kcal/mol)
O=C(O)[C@H]1CCCC[C@H]1F,0.3
O=C(O)[C@H]1CCCC[C@@H]1F,0.0

## C11H18O2S (±0.2 kcal/mol)

isomer,enthalpy above the lowest of these (kcal/mol)
C1CC[C@H]2SC[C@H]3OCOC[C@@H]3[C@H]2C1,0.0
C1CC[C@H]2SC[C@H]3OCOC[C@H]3[C@H]2C1,6.9
C1CC[C@H]2SC[C@@H]3OCOC[C@H]3[C@H]2C1,1.3
C1CC[C@H]2SC[C@H]3OCOC[C@@H]3[C@@H]2C1,6.7

## C8H13O2P (±0.2 kcal/mol)

isomer,enthalpy above the lowest of these (kcal/mol)
C=C[C@H](C=O)O/C=C\P(C)C,2.8
C=C[C@H](C=O)O/C=C/P(C)C,0.0

## C8H12N2O3 (±0.6 kcal/mol)

isomer,enthalpy above the lowest of these (kcal/mol)
O/N=C/[C@H]1CCO[C@@H]2O[C@H]3N[C@H]3[C@H]21,94.9
CCOCc1ccnn1C(=O)OC,35.9
C=C[C@H](N/C=C\NC(C)=O)C(=O)O,21.7
CC(=O)NCC(=O)/C=C\CC(N)=O,3.1
C=CCNC(=O)[C@H](C=C)C[N+](=O)[O-],94.1
C#C[C@]1(C(=O)OC)C[C@@H](NO)CN1,95.9
CC(=O)N[C@H]1CCC=C[C@H]1[N+](=O)[O-],68.8
CC(=O)[C@H]1C(=O)NC(=O)[C@@H]1N(C)C,4.8
CC[C@H](C#N)C(=O)NCOC(C)=O,0.0
CC(=O)N[C@](N)(O)Cc1ccco1,7.8
CC(=O)OCC(=O)N(C)CCC#N,11.2
C=CO[C@H](/C=C\NC(C)=O)C(N)=O,20.3